# Reaction enthalpies from bond strengths (calculated, isolated molecules, 298.15 K, bond dissociation enthalpies in kJ/mol, ±3 kJ/mol)

Cc1cc(C(C)(C)C)nc(C(F)(F)F)c1 + hydrogen ([H][H]) -> Cc1ccnc(C(F)(F)F)c1 + isobutane (CC(C)C)
Broken: C-C in Cc1cc(C(C)(C)C)nc(C(F)(F)F)c1 407.7, H-H in hydrogen ([H][H]) 435.4
Formed: C-H in Cc1ccnc(C(F)(F)F)c1 452.3, C-H in isobutane (CC(C)C) 404.9
ΔH = 843.1 - 857.2 = -14.1 kJ/mol

C=CCS(=O)(=O)NCOC(C)=O + chlorine (ClCl) -> CC(=O)OCNS(=O)(=O)CCl + vinyl chloride (C=CCl)
Broken: C-C in C=CCS(=O)(=O)NCOC(C)=O 427.6, Cl-Cl in chlorine (ClCl) 242.0
Formed: C-Cl in CC(=O)OCNS(=O)(=O)CCl 339.4, C-Cl in vinyl chloride (C=CCl) 396.0
ΔH = 669.6 - 735.4 = -65.8 kJ/mol

N#Cc1ccc(CC(C=O)C(=O)O)cc1 + chlorine (ClCl) -> N#Cc1ccc(C(Cl)C(C=O)C(=O)O)cc1 + hydrogen chloride (Cl)
Broken: C-H in N#Cc1ccc(CC(C=O)C(=O)O)cc1 376.9, Cl-Cl in chlorine (ClCl) 242.0
Formed: C-Cl in N#Cc1ccc(C(Cl)C(C=O)C(=O)O)cc1 295.1, H-Cl in hydrogen chloride (Cl) 431.1
ΔH = 618.9 - 726.2 = -107.3 kJ/mol